Enthalpies of isomers of C6H11NO2S (calculated, gas phase, 298.15 K, from a machine-learned potential, ±0.8 kJ/mol)

| isomer | relative enthalpy (kJ/mol) |
| --- | --- |
| C[S@](=O)/C=C/C=N/CCO | 0 |
| C[S@](=O)/C=C\C=N\CCO | 6 |
| C[S@](=O)/C=C/C=N\CCO | 9 |
| C[S@](=O)/C=C\C=N/CCO | 26 |